**Tautomeric equilibria, computed (isolated molecules, 298.15 K, machine-learned potential, ±0.02 eV)**

tautomer A: tautomer B | ΔH (A to B) (eV) | ΔG (A to B) (eV) | B at equilibrium (%)
NCNC([SiH3])C(=O)O: NCNC([SiH3])=C(O)O | 0.727 | 0.738 | <1
NNC(F)C(=O)O: NNC(F)=C(O)O | 1.185 | 1.151 | <1
Nc1ccc(C(NC2CO2)C(=O)O)cc1: Nc1ccc(C(NC2CO2)=C(O)O)cc1 | 0.798 | 0.833 | <1
Nc1ccc(C(NCCl)C(=O)O)cc1: Nc1ccc(C(NCCl)=C(O)O)cc1 | 0.880 | 0.862 | <1
O=C(O)C(CF)NCCO: OCCNC(CF)=C(O)O | 0.806 | 0.781 | <1
O=C(O)C(CF)N[N+](=O)[O-]: O=[N+]([O-])NC(CF)=C(O)O | 0.933 | 0.927 | <1
O=C(O)C(Cc1ccccc1)NCl: OC(O)=C(Cc1ccccc1)NCl | 0.762 | 0.728 | <1
O=C(O)C(Cl)NC(F)F: OC(O)=C(Cl)NC(F)F | 0.879 | 0.888 | <1
O=C(O)C(F)Nc1ccc(Cl)cc1: OC(O)C(F)=Nc1ccc(Cl)cc1 | 0.777 | 0.769 | <1
O=C(O)C(F)Nc1ccc(Cl)cc1: OC(O)=C(F)Nc1ccc(Cl)cc1 | 1.121 | 1.127 | <1
O=C(O)C(F)Nc1ccccc1: OC(O)C(F)=Nc1ccccc1 | 0.780 | 0.776 | <1
O=C(O)C(F)Nc1ccccc1: OC(O)=C(F)Nc1ccccc1 | 1.118 | 1.127 | <1
O=C(O)C(NBr)C(F)F: OC(O)=C(NBr)C(F)F | 0.644 | 0.639 | <1
O=C(O)C(NBr)c1ccc(F)cc1: OC(O)=C(NBr)c1ccc(F)cc1 | 0.701 | 0.703 | <1